# Bond strengths (computed, gas phase, 298.15 K, some bonds left out, from a machine-learned potential, ±0.6 kcal/mol)

## SC=C=CCS

bond	radicals formed	bond dissociation enthalpy (kcal/mol)
C-S	sulfanyl radical ([SH]) + [CH]=C=CCS	63.4
C-C	[CH]=C=CS + [CH2]S	69.3
C-S	[CH2]C=C=CS + sulfanyl radical ([SH])	61.3
S-H	[S]C=C=CCS + hydrogen atom ([H])	80.1
C-H	S[C]=C=CCS + hydrogen atom ([H])	87.4
C-H	SC=C=[C]CS + hydrogen atom ([H])	85.4
C-H	S[CH]C=C=CS + hydrogen atom ([H])	83.5
S-H	[S]CC=C=CS + hydrogen atom ([H])	87.6

## CC#CCC(N)=O

bond	radicals formed	bond dissociation enthalpy (kcal/mol)
C-C	methyl radical ([CH3]) + [C]#CCC(N)=O	126.1
C-C	[C]#CC + [CH2]C(N)=O	121.7
C-C	[CH2]C#CC + N[C]=O	76.5
C-N	CC#CC[C]=O + amino radical ([NH2])	101.1
C-H	[CH2]C#CCC(N)=O + hydrogen atom ([H])	91.2
C-H	CC#C[CH]C(N)=O + hydrogen atom ([H])	85.7
N-H	CC#CCC([NH])=O + hydrogen atom ([H])	114.4

## CNc1cnc2c(c1)SC([N+](=O)[O-])CC2(C)C(=O)Nc1nccs1

bond	radicals formed	bond dissociation enthalpy (kcal/mol)
C-N	methyl radical ([CH3]) + CC1(C(=O)Nc2nccs2)CC([N+](=O)[O-])Sc2cc([NH])cnc21	74.7
C-N	C[NH] + CC1(C(=O)Nc2nccs2)CC([N+](=O)[O-])Sc2c[c]cnc21	103.2
C-C	CNc1cnc2c(c1)SC([N+](=O)[O-])C[C]2C(=O)Nc1nccs1 + methyl radical ([CH3])	69.9
C-C	CNc1cnc2c(c1)SC([N+](=O)[O-])C[C]2C + O=[C]Nc1nccs1	76.3
C-N	CNc1cnc2c(c1)SC([N+](=O)[O-])CC2(C)[C]=O + [NH]c1nccs1	86.0
C-N	CNc1cnc2c(c1)SC([N+](=O)[O-])CC2(C)C([NH])=O + [c]1nccs1	117.1
C-H	[CH2]Nc1cnc2c(c1)SC([N+](=O)[O-])CC2(C)C(=O)Nc1nccs1 + hydrogen atom ([H])	92.0
N-H	C[N]c1cnc2c(c1)SC([N+](=O)[O-])CC2(C)C(=O)Nc1nccs1 + hydrogen atom ([H])	90.1
C-H	CNc1[c]nc2c(c1)SC([N+](=O)[O-])CC2(C)C(=O)Nc1nccs1 + hydrogen atom ([H])	107.4
C-H	CNc1[c]c2c(nc1)C(C)(C(=O)Nc1nccs1)CC([N+](=O)[O-])S2 + hydrogen atom ([H])	113.2
C-H	CNc1cnc2c(c1)S[C]([N+](=O)[O-])CC2(C)C(=O)Nc1nccs1 + hydrogen atom ([H])	85.7
C-H	CNc1cnc2c(c1)SC([N+](=O)[O-])[CH]C2(C)C(=O)Nc1nccs1 + hydrogen atom ([H])	99.8
C-H	[CH2]C1(C(=O)Nc2nccs2)CC([N+](=O)[O-])Sc2cc(NC)cnc21 + hydrogen atom ([H])	102.3
N-H	CNc1cnc2c(c1)SC([N+](=O)[O-])CC2(C)C(=O)[N]c1nccs1 + hydrogen atom ([H])	97.7
C-H	CNc1cnc2c(c1)SC([N+](=O)[O-])CC2(C)C(=O)Nc1n[c]cs1 + hydrogen atom ([H])	114.3
C-H	CNc1cnc2c(c1)SC([N+](=O)[O-])CC2(C)C(=O)Nc1nc[c]s1 + hydrogen atom ([H])	118.3

## C=CCC(O)(C#N)C[Si](C)(C)C

bond	radicals formed	bond dissociation enthalpy (kcal/mol)
C-C	vinyl radical ([CH]=C) + [CH2]C(O)(C#N)C[Si](C)(C)C	103.1
C-C	allyl radical ([CH2]C=C) + C[Si](C)(C)C[C](O)C#N	62.0
C-O	C=CC[C](C#N)C[Si](C)(C)C + hydroxyl radical ([OH])	83.4
C-C	C=CC[C](O)C[Si](C)(C)C + [C]#N	112.1
C-C	C=CC[C](O)C#N + [CH2][Si](C)(C)C	77.4
C-Si	[CH2]C(O)(C#N)CC=C + C[Si](C)C	92.9
C-Si	C=CCC(O)(C#N)C[Si](C)C + methyl radical ([CH3])	92.6
C-H	[CH]=CCC(O)(C#N)C[Si](C)(C)C + hydrogen atom ([H])	111.3
C-H	C=[C]CC(O)(C#N)C[Si](C)(C)C + hydrogen atom ([H])	109.0
C-H	C=C[CH]C(O)(C#N)C[Si](C)(C)C + hydrogen atom ([H])	89.3
O-H	C=CCC([O])(C#N)C[Si](C)(C)C + hydrogen atom ([H])	108.2
C-H	C=CCC(O)(C#N)[CH][Si](C)(C)C + hydrogen atom ([H])	97.9
C-H	[CH2][Si](C)(C)CC(O)(C#N)CC=C + hydrogen atom ([H])	100.7

## NCc1cccc(Cc2ccccc2)c1Cl

bond	radicals formed	bond dissociation enthalpy (kcal/mol)
C-N	amino radical ([NH2]) + [CH2]c1cccc(Cc2ccccc2)c1Cl	73.9
C-C	[CH2]N + Clc1[c]cccc1Cc1ccccc1	97.3
C-C	NCc1ccc[c]c1Cl + benzyl radical ([CH2]c1ccccc1)	92.6
C-C	[CH2]c1cccc(CN)c1Cl + phenyl radical ([c]1ccccc1)	91.1
C-Cl	NCc1[c]c(Cc2ccccc2)ccc1 + chlorine atom ([Cl])	98.0
N-H	[NH]Cc1cccc(Cc2ccccc2)c1Cl + hydrogen atom ([H])	100.9
C-H	N[CH]c1cccc(Cc2ccccc2)c1Cl + hydrogen atom ([H])	80.8
C-H	NCc1[c]ccc(Cc2ccccc2)c1Cl + hydrogen atom ([H])	112.8
C-H	NCc1c[c]cc(Cc2ccccc2)c1Cl + hydrogen atom ([H])	112.9
C-H	NCc1cc[c]c(Cc2ccccc2)c1Cl + hydrogen atom ([H])	112.9
C-H	NCc1cccc([CH]c2ccccc2)c1Cl + hydrogen atom ([H])	84.0
C-H	NCc1cccc(Cc2[c]cccc2)c1Cl + hydrogen atom ([H])	112.8
C-H	NCc1cccc(Cc2c[c]ccc2)c1Cl + hydrogen atom ([H])	112.4
C-H	NCc1cccc(Cc2cc[c]cc2)c1Cl + hydrogen atom ([H])	112.9

## Fc1coc(Cc2ccccc2)n1

bond	radicals formed	bond dissociation enthalpy (kcal/mol)
C-F	fluorine atom ([F]) + [c]1coc(Cc2ccccc2)n1	129.4
C-C	Fc1co[c]n1 + benzyl radical ([CH2]c1ccccc1)	101.1
C-C	[CH2]c1nc(F)co1 + phenyl radical ([c]1ccccc1)	89.4
C-H	Fc1[c]oc(Cc2ccccc2)n1 + hydrogen atom ([H])	123.4
C-H	Fc1coc([CH]c2ccccc2)n1 + hydrogen atom ([H])	79.3
C-H	Fc1coc(Cc2[c]cccc2)n1 + hydrogen atom ([H])	112.9
C-H	Fc1coc(Cc2c[c]ccc2)n1 + hydrogen atom ([H])	112.7
C-H	Fc1coc(Cc2cc[c]cc2)n1 + hydrogen atom ([H])	113.0

## NC(=O)c1cc2ccc(N)cc2o1

bond	radicals formed	bond dissociation enthalpy (kcal/mol)
C-N	amino radical ([NH2]) + Nc1ccc2cc([C]=O)oc2c1	100.4
C-C	N[C]=O + Nc1ccc2c[c]oc2c1	110.2
C-N	NC(=O)c1cc2cc[c]cc2o1 + amino radical ([NH2])	104.3
N-H	[NH]C(=O)c1cc2ccc(N)cc2o1 + hydrogen atom ([H])	112.8
C-H	NC(=O)c1[c]c2ccc(N)cc2o1 + hydrogen atom ([H])	121.3
C-H	NC(=O)c1cc2[c]cc(N)cc2o1 + hydrogen atom ([H])	113.6
C-H	NC(=O)c1cc2c[c]c(N)cc2o1 + hydrogen atom ([H])	113.8
N-H	[NH]c1ccc2cc(C(N)=O)oc2c1 + hydrogen atom ([H])	89.2
C-H	NC(=O)c1cc2ccc(N)[c]c2o1 + hydrogen atom ([H])	115.9

## CC(C)(C)N1CCN(C(N)=O)CC1

bond	radicals formed	bond dissociation enthalpy (kcal/mol)
C-C	methyl radical ([CH3]) + C[C](C)N1CCN(C(N)=O)CC1	81.2
C-N	tert-butyl radical (C[C](C)C) + NC(=O)N1CC[N]CC1	75.7
C-N	CC(C)(C)N1CC[N]CC1 + N[C]=O	89.3
C-N	CC(C)(C)N1CCN([C]=O)CC1 + amino radical ([NH2])	94.2
C-H	[CH2]C(C)(C)N1CCN(C(N)=O)CC1 + hydrogen atom ([H])	101.2
C-H	CC(C)(C)N1[CH]CN(C(N)=O)CC1 + hydrogen atom ([H])	92.8
C-H	CC(C)(C)N1C[CH]N(C(N)=O)CC1 + hydrogen atom ([H])	92.9
N-H	CC(C)(C)N1CCN(C([NH])=O)CC1 + hydrogen atom ([H])	106.2